Calculated reaction enthalpies from bond strengths (gas phase, 298.15 K, bond dissociation enthalpies in kcal/mol, from a machine-learned potential, ±0.5 kcal/mol)

CC#COC(=O)CC(=O)O + hydrogen sulfide, S -> O=C(O)S + CC#COC(C)=O; broken C-C in CC#COC(=O)CC(=O)O 84.8, S-H in hydrogen sulfide, S 90.9; formed C-S in O=C(O)S 78.1, C-H in CC#COC(C)=O 98.3; ΔH 175.7 - 176.4 = -0.7 kcal/mol

C#Cc1ncccc1Cc1ccccc1 + chloromethane, CCl -> C#Cc1ncccc1CC + chlorobenzene, Clc1ccccc1; broken C-C in C#Cc1ncccc1Cc1ccccc1 90.8, C-Cl in chloromethane, CCl 83.6; formed C-C in C#Cc1ncccc1CC 77.7, C-Cl in chlorobenzene, Clc1ccccc1 96.9; ΔH 174.4 - 174.6 = -0.2 kcal/mol

NC(=O)C1COOO1 + chloromethane, CCl -> CNC(=O)C1COOO1 + hydrogen chloride, Cl; broken N-H in NC(=O)C1COOO1 117.2, C-Cl in chloromethane, CCl 83.6; formed N-C in CNC(=O)C1COOO1 99.8, H-Cl in hydrogen chloride, Cl 103.0; ΔH 200.8 - 202.8 = -2.0 kcal/mol